Computed positions (bohr), displacements from the relaxed shape (bohr), forces (hartree/bohr, ±0.00018) and work on the way back, half of force times distance (hartree), a distorted molecule. Atoms in the order of the SMILES, hydrogens last

C=C/C=C(\N)C(=O)F

14
positions, displacements, forces, work
C -4.248 0.833 2.542 0.075 0.034 -0.079 -0.1546 0.1146 0.0897 0.0074
C -2.457 -0.240 1.571 -0.097 0.139 0.041 0.1663 -0.1336 -0.0905 0.0192
C -0.202 0.964 0.305 0.081 0.015 -0.055 -0.0639 -0.0157 0.0319 0.0036
C 1.577 -0.176 -0.998 -0.055 0.026 -0.115 0.0456 -0.0403 -0.0196 0.0007
N 1.993 -2.824 -1.277 0.057 -0.041 -0.074 -0.0598 0.0391 0.0553 0.0046
C 3.762 1.208 -2.058 0.050 -0.069 -0.062 -0.0620 0.0547 0.0482 0.0049
O 5.493 0.513 -3.148 0.096 0.063 0.082 0.0548 -0.0304 -0.0384 -0.0001
F 3.539 3.746 -1.449 -0.033 -0.015 0.060 0.0038 -0.0097 -0.0064 0.0002
H -4.298 3.016 2.597 0.142 0.177 -0.053 -0.0020 -0.0369 -0.0012 0.0034
H -5.906 -0.115 3.525 -0.073 0.135 0.025 0.0267 0.0121 -0.0166 0.0004
H -2.283 -2.405 1.549 0.022 0.021 -0.006 -0.0097 0.0316 0.0035 -0.0002
H -0.366 2.896 0.591 -0.117 -0.088 0.109 0.0141 0.0360 -0.0062 0.0027
H 3.159 -3.321 -2.530 -0.051 -0.094 0.015 0.0447 -0.0132 -0.0494 0.0009
H 0.367 -3.774 -1.360 0.035 0.018 -0.028 -0.0041 -0.0084 -0.0004 0.0001

Sum of the work: 0.0477 hartree. Energy above the relaxed shape: 0.0458 hartree